## Computed geometry and vibrations of C=CCC[C@@H](N)c1ccc(OC)cc1, C12H17NO (isolated molecules, Å, at the energy minimum)

Vibrational wavenumbers, cm⁻¹: 28, 50, 62, 93, 107, 149, 165, 178, 240, 266, 288, 303, 311, 361, 405, 426, 442, 481, 516, 552, 568, 641, 648, 719, 744, 818, 830, 840, 857, 873, 903, 935, 959, 970, 980, 1017, 1031, 1036, 1070, 1085, 1088, 1125, 1132, 1183, 1190, 1195, 1213, 1230, 1242, 1277, 1288, 1320, 1330, 1333, 1350, 1360, 1396, 1415, 1458, 1460, 1480, 1484, 1492, 1506, 1518, 1555, 1630, 1649, 1664, 1693, 2985, 3013, 3020, 3029, 3076, 3081, 3088, 3129, 3142, 3156, 3176, 3188, 3202, 3218, 3233, 3491, 3581
Zero-point energy: 7.316 eV
Entropy at 298.15 K (vibrations below 60 cm^-1 counted as 60): 498.7 J/(mol K)
Rotational constants (GHz): 1.149, 0.381, 0.325

31
C=CCC[C@@H](N)c1ccc(OC)cc1 C12H17NO
H -1.7495 0.0049 -1.6764
H 0.2710 -2.8484 1.3613
H 4.0721 -0.8368 2.3428
C 2.3466 -0.4309 0.2281
H -1.8535 2.4844 -1.6820
H -3.9257 1.5908 -0.3701
H -0.8825 1.3309 -3.5168
H 4.5760 -1.8877 0.9967
H -2.0032 2.8661 0.7647
H 0.0098 -0.0228 -3.3645
C -0.8319 0.6015 -1.6058
C -0.2808 -1.2907 -0.0240
H -4.5299 -0.3261 0.9806
H 1.8012 1.1026 -1.1668
H -2.8504 -0.3303 1.7552
C -1.8680 1.8531 0.3771
N -0.2225 0.8541 -2.9154
C 0.5899 -1.9764 0.8082
C -1.1921 1.9531 -0.9894
C 1.9096 -1.5460 0.9395
C -3.5466 0.1156 1.0566
O 2.6928 -2.2798 1.7769
C 1.4563 0.2462 -0.6033
C 4.0292 -1.8506 1.9406
C -3.2011 1.1731 0.3233
H 4.4807 -2.5391 2.6469
H -1.3047 -1.6294 -0.1185
H 3.3655 -0.0845 0.3061
C 0.1353 -0.1664 -0.7387
H -0.2769 2.5424 -0.9102
H -1.2165 1.3270 1.0773